# Bond lengths and angles (computed, isolated molecules, atoms numbered as in the SMILES, hydrogens last)

## c1oc(C2CC2)nc1C1CC1

{"bond": "C1:O2", "length_angstrom": 1.373}
{"bond": "O2:C3", "length_angstrom": 1.352}
{"bond": "C3-C4", "length_angstrom": 1.463}
{"bond": "C4-C5", "length_angstrom": 1.511}
{"bond": "C5-C6", "length_angstrom": 1.493}
{"bond": "C3:N7", "length_angstrom": 1.293}
{"bond": "N7:C8", "length_angstrom": 1.396}
{"bond": "C8-C9", "length_angstrom": 1.469}
{"bond": "C9-C10", "length_angstrom": 1.508}
{"bond": "C10-C11", "length_angstrom": 1.502}
{"bond": "C8:C1", "length_angstrom": 1.351}
{"bond": "C11-C9", "length_angstrom": 1.501}
{"bond": "C6-C4", "length_angstrom": 1.509}

{"angle": "O2-C1-C8", "value_degrees": 108.3}
{"angle": "C1-O2-C3", "value_degrees": 104.2}
{"angle": "O2-C3-C4", "value_degrees": 117.6}
{"angle": "O2-C3-N7", "value_degrees": 114.4}
{"angle": "C4-C3-N7", "value_degrees": 128.0}
{"angle": "C3-C4-C5", "value_degrees": 117.9}
{"angle": "C3-C4-C6", "value_degrees": 117.8}
{"angle": "C5-C4-C6", "value_degrees": 59.3}
{"angle": "C4-C5-C6", "value_degrees": 60.3}
{"angle": "C5-C6-C4", "value_degrees": 60.4}
{"angle": "C3-N7-C8", "value_degrees": 104.7}
{"angle": "N7-C8-C9", "value_degrees": 121.5}
{"angle": "N7-C8-C1", "value_degrees": 108.4}
{"angle": "C9-C8-C1", "value_degrees": 130.1}

## CC(C)[C@H](CC(N)=O)C(=O)O

{"bond": "C1-C2", "length_angstrom": 1.523}
{"bond": "C2-C3", "length_angstrom": 1.524}
{"bond": "C2-C4", "length_angstrom": 1.547}
{"bond": "C4-C5", "length_angstrom": 1.529}
{"bond": "C5-C6", "length_angstrom": 1.516}
{"bond": "C6-N7", "length_angstrom": 1.359}
{"bond": "C6=O8", "length_angstrom": 1.217}
{"bond": "C4-C9", "length_angstrom": 1.510}
{"bond": "C9=O10", "length_angstrom": 1.208}
{"bond": "C9-O11", "length_angstrom": 1.345}

{"angle": "C1-C2-C3", "value_degrees": 111.1}
{"angle": "C1-C2-C4", "value_degrees": 111.1}
{"angle": "C3-C2-C4", "value_degrees": 112.2}
{"angle": "C2-C4-C5", "value_degrees": 113.7}
{"angle": "C2-C4-C9", "value_degrees": 109.2}
{"angle": "C5-C4-C9", "value_degrees": 110.4}
{"angle": "C4-C5-C6", "value_degrees": 111.2}
{"angle": "C5-C6-N7", "value_degrees": 115.4}
{"angle": "C5-C6-O8", "value_degrees": 121.6}
{"angle": "N7-C6-O8", "value_degrees": 123.0}
{"angle": "C4-C9-O10", "value_degrees": 126.1}
{"angle": "C4-C9-O11", "value_degrees": 112.0}
{"angle": "O10-C9-O11", "value_degrees": 121.8}

## CC(=O)O[C@H](CC=O)COc1ccccc1

{"bond": "C1-C2", "length_angstrom": 1.498}
{"bond": "C2=O3", "length_angstrom": 1.205}
{"bond": "C2-O4", "length_angstrom": 1.347}
{"bond": "O4-C5", "length_angstrom": 1.440}
{"bond": "C5-C6", "length_angstrom": 1.517}
{"bond": "C6-C7", "length_angstrom": 1.500}
{"bond": "C7=O8", "length_angstrom": 1.208}
{"bond": "C5-C9", "length_angstrom": 1.509}
{"bond": "C9-O10", "length_angstrom": 1.416}
{"bond": "O10-C11", "length_angstrom": 1.362}
{"bond": "C11:C12", "length_angstrom": 1.391}
{"bond": "C12:C13", "length_angstrom": 1.395}
{"bond": "C13:C14", "length_angstrom": 1.386}
{"bond": "C14:C15", "length_angstrom": 1.394}
{"bond": "C15:C16", "length_angstrom": 1.384}
{"bond": "C16:C11", "length_angstrom": 1.396}

{"angle": "C1-C2-O3", "value_degrees": 125.5}
{"angle": "C1-C2-O4", "value_degrees": 110.9}
{"angle": "O3-C2-O4", "value_degrees": 123.5}
{"angle": "C2-O4-C5", "value_degrees": 115.8}
{"angle": "O4-C5-C6", "value_degrees": 109.4}
{"angle": "O4-C5-C9", "value_degrees": 106.5}
{"angle": "C6-C5-C9", "value_degrees": 113.8}
{"angle": "C5-C6-C7", "value_degrees": 113.7}
{"angle": "C6-C7-O8", "value_degrees": 124.6}
{"angle": "C5-C9-O10", "value_degrees": 108.3}
{"angle": "C9-O10-C11", "value_degrees": 117.1}
{"angle": "O10-C11-C12", "value_degrees": 124.2}
{"angle": "O10-C11-C16", "value_degrees": 115.6}
{"angle": "C12-C11-C16", "value_degrees": 120.1}

## CC(C)(C)SC(=O)c1nonc1C(N)=O

{"bond": "C1-C2", "length_angstrom": 1.523}
{"bond": "C2-C3", "length_angstrom": 1.527}
{"bond": "C2-C4", "length_angstrom": 1.523}
{"bond": "C2-S5", "length_angstrom": 1.839}
{"bond": "S5-C6", "length_angstrom": 1.746}
{"bond": "C6=O7", "length_angstrom": 1.207}
{"bond": "C6-C8", "length_angstrom": 1.500}
{"bond": "C8:N9", "length_angstrom": 1.301}
{"bond": "N9:O10", "length_angstrom": 1.374}
{"bond": "O10:N11", "length_angstrom": 1.360}
{"bond": "N11:C12", "length_angstrom": 1.302}
{"bond": "C12-C13", "length_angstrom": 1.490}
{"bond": "C13-N14", "length_angstrom": 1.349}
{"bond": "C13=O15", "length_angstrom": 1.213}
{"bond": "C12:C8", "length_angstrom": 1.423}

{"angle": "C1-C2-C3", "value_degrees": 110.2}
{"angle": "C1-C2-C4", "value_degrees": 111.9}
{"angle": "C1-C2-S5", "value_degrees": 110.2}
{"angle": "C3-C2-C4", "value_degrees": 110.2}
{"angle": "C3-C2-S5", "value_degrees": 103.4}
{"angle": "C4-C2-S5", "value_degrees": 110.6}
{"angle": "C2-S5-C6", "value_degrees": 104.1}
{"angle": "S5-C6-O7", "value_degrees": 128.1}
{"angle": "S5-C6-C8", "value_degrees": 112.0}
{"angle": "O7-C6-C8", "value_degrees": 119.9}
{"angle": "C6-C8-N9", "value_degrees": 122.7}
{"angle": "C6-C8-C12", "value_degrees": 128.4}
{"angle": "N9-C8-C12", "value_degrees": 108.7}
{"angle": "C8-N9-O10", "value_degrees": 105.7}